Bond dissociation enthalpies, calculated (isolated molecules, 298.15 K, ±0.02 eV)

**OCCC(O)(O)Cc1ccc(Cl)cc1**

{"bond": "C-O", "radicals_formed": "hydroxyl radical ([OH]) + [CH2]CC(O)(O)Cc1ccc(Cl)cc1", "bond_dissociation_enthalpy_ev": 4.163}
{"bond": "C-C", "radicals_formed": "[CH2]O + [CH2]C(O)(O)Cc1ccc(Cl)cc1", "bond_dissociation_enthalpy_ev": 3.922}
{"bond": "C-C", "radicals_formed": "[CH2]CO + O[C](O)Cc1ccc(Cl)cc1", "bond_dissociation_enthalpy_ev": 3.966}
{"bond": "C-O", "radicals_formed": "OCC[C](O)Cc1ccc(Cl)cc1 + hydroxyl radical ([OH])", "bond_dissociation_enthalpy_ev": 4.340}
{"bond": "C-C", "radicals_formed": "OCC[C](O)O + [CH2]c1ccc(Cl)cc1", "bond_dissociation_enthalpy_ev": 3.314}
{"bond": "C-C", "radicals_formed": "[CH2]C(O)(O)CCO + Clc1cc[c]cc1", "bond_dissociation_enthalpy_ev": 4.602}
{"bond": "C-Cl", "radicals_formed": "OCCC(O)(O)Cc1cc[c]cc1 + chlorine atom ([Cl])", "bond_dissociation_enthalpy_ev": 4.214}
{"bond": "O-H", "radicals_formed": "[O]CCC(O)(O)Cc1ccc(Cl)cc1 + hydrogen atom ([H])", "bond_dissociation_enthalpy_ev": 4.578}
{"bond": "C-H", "radicals_formed": "O[CH]CC(O)(O)Cc1ccc(Cl)cc1 + hydrogen atom ([H])", "bond_dissociation_enthalpy_ev": 4.188}
{"bond": "C-H", "radicals_formed": "OC[CH]C(O)(O)Cc1ccc(Cl)cc1 + hydrogen atom ([H])", "bond_dissociation_enthalpy_ev": 4.435}
{"bond": "O-H", "radicals_formed": "[O]C(O)(CCO)Cc1ccc(Cl)cc1 + hydrogen atom ([H])", "bond_dissociation_enthalpy_ev": 4.690}
{"bond": "C-H", "radicals_formed": "OCCC(O)(O)[CH]c1ccc(Cl)cc1 + hydrogen atom ([H])", "bond_dissociation_enthalpy_ev": 3.943}
{"bond": "C-H", "radicals_formed": "OCCC(O)(O)Cc1[c]cc(Cl)cc1 + hydrogen atom ([H])", "bond_dissociation_enthalpy_ev": 4.923}
{"bond": "C-H", "radicals_formed": "OCCC(O)(O)Cc1c[c]c(Cl)cc1 + hydrogen atom ([H])", "bond_dissociation_enthalpy_ev": 4.953}

**OCCCC(O)(O)c1ccncc1**

{"bond": "C-O", "radicals_formed": "hydroxyl radical ([OH]) + [CH2]CCC(O)(O)c1ccncc1", "bond_dissociation_enthalpy_ev": 4.153}
{"bond": "C-C", "radicals_formed": "[CH2]O + [CH2]CC(O)(O)c1ccncc1", "bond_dissociation_enthalpy_ev": 3.817}
{"bond": "C-C", "radicals_formed": "[CH2]CO + [CH2]C(O)(O)c1ccncc1", "bond_dissociation_enthalpy_ev": 4.052}
{"bond": "C-C", "radicals_formed": "[CH2]CCO + O[C](O)c1ccncc1", "bond_dissociation_enthalpy_ev": 3.468}
{"bond": "C-O", "radicals_formed": "OCCC[C](O)c1ccncc1 + hydroxyl radical ([OH])", "bond_dissociation_enthalpy_ev": 3.767}
{"bond": "C-C", "radicals_formed": "OCCC[C](O)O + [c]1ccncc1", "bond_dissociation_enthalpy_ev": 4.366}
{"bond": "O-H", "radicals_formed": "[O]CCCC(O)(O)c1ccncc1 + hydrogen atom ([H])", "bond_dissociation_enthalpy_ev": 4.595}
{"bond": "C-H", "radicals_formed": "O[CH]CCC(O)(O)c1ccncc1 + hydrogen atom ([H])", "bond_dissociation_enthalpy_ev": 4.153}
{"bond": "C-H", "radicals_formed": "OC[CH]CC(O)(O)c1ccncc1 + hydrogen atom ([H])", "bond_dissociation_enthalpy_ev": 4.236}
{"bond": "C-H", "radicals_formed": "OCC[CH]C(O)(O)c1ccncc1 + hydrogen atom ([H])", "bond_dissociation_enthalpy_ev": 4.314}
{"bond": "O-H", "radicals_formed": "[O]C(O)(CCCO)c1ccncc1 + hydrogen atom ([H])", "bond_dissociation_enthalpy_ev": 4.703}
{"bond": "C-H", "radicals_formed": "OCCCC(O)(O)c1[c]cncc1 + hydrogen atom ([H])", "bond_dissociation_enthalpy_ev": 4.925}
{"bond": "C-H", "radicals_formed": "OCCCC(O)(O)c1c[c]ncc1 + hydrogen atom ([H])", "bond_dissociation_enthalpy_ev": 4.651}

**C#CC(O)(CC(F)F)OC**

{"bond": "C-C", "radicals_formed": "[C]#C + CO[C](O)CC(F)F", "bond_dissociation_enthalpy_ev": 5.034}
{"bond": "C-O", "radicals_formed": "C#C[C](CC(F)F)OC + hydroxyl radical ([OH])", "bond_dissociation_enthalpy_ev": 3.647}
{"bond": "C-C", "radicals_formed": "C#C[C](O)OC + [CH2]C(F)F", "bond_dissociation_enthalpy_ev": 3.450}
{"bond": "C-C", "radicals_formed": "C#CC([CH2])(O)OC + F[CH]F", "bond_dissociation_enthalpy_ev": 4.170}
{"bond": "C-F", "radicals_formed": "C#CC(O)(C[CH]F)OC + fluorine atom ([F])", "bond_dissociation_enthalpy_ev": 5.222}
{"bond": "C-O", "radicals_formed": "C#C[C](O)CC(F)F + methoxy radical (C[O])", "bond_dissociation_enthalpy_ev": 3.273}
{"bond": "C-O", "radicals_formed": "C#CC([O])(O)CC(F)F + methyl radical ([CH3])", "bond_dissociation_enthalpy_ev": 3.779}
{"bond": "C-H", "radicals_formed": "[C]#CC(O)(CC(F)F)OC + hydrogen atom ([H])", "bond_dissociation_enthalpy_ev": 5.729}
{"bond": "O-H", "radicals_formed": "C#CC([O])(CC(F)F)OC + hydrogen atom ([H])", "bond_dissociation_enthalpy_ev": 4.720}
{"bond": "C-H", "radicals_formed": "C#CC(O)([CH]C(F)F)OC + hydrogen atom ([H])", "bond_dissociation_enthalpy_ev": 4.442}
{"bond": "C-H", "radicals_formed": "C#CC(O)(C[C](F)F)OC + hydrogen atom ([H])", "bond_dissociation_enthalpy_ev": 4.401}
{"bond": "C-H", "radicals_formed": "C#CC(O)(CC(F)F)O[CH2] + hydrogen atom ([H])", "bond_dissociation_enthalpy_ev": 4.286}

**C#CC(O)(CC1CO1)OC**

{"bond": "C-C", "radicals_formed": "[C]#C + CO[C](O)CC1CO1", "bond_dissociation_enthalpy_ev": 5.157}
{"bond": "C-O", "radicals_formed": "C#C[C](CC1CO1)OC + hydroxyl radical ([OH])", "bond_dissociation_enthalpy_ev": 3.791}
{"bond": "C-C", "radicals_formed": "C#C[C](O)OC + [CH2]C1CO1", "bond_dissociation_enthalpy_ev": 3.414}
{"bond": "C-C", "radicals_formed": "C#CC([CH2])(O)OC + [CH]1CO1", "bond_dissociation_enthalpy_ev": 4.346}
{"bond": "C-O", "radicals_formed": "C#C[C](O)CC1CO1 + methoxy radical (C[O])", "bond_dissociation_enthalpy_ev": 3.337}
{"bond": "C-O", "radicals_formed": "C#CC([O])(O)CC1CO1 + methyl radical ([CH3])", "bond_dissociation_enthalpy_ev": 3.843}
{"bond": "C-H", "radicals_formed": "[C]#CC(O)(CC1CO1)OC + hydrogen atom ([H])", "bond_dissociation_enthalpy_ev": 5.779}
{"bond": "O-H", "radicals_formed": "C#CC([O])(CC1CO1)OC + hydrogen atom ([H])", "bond_dissociation_enthalpy_ev": 4.797}
{"bond": "C-H", "radicals_formed": "C#CC(O)([CH]C1CO1)OC + hydrogen atom ([H])", "bond_dissociation_enthalpy_ev": 4.334}
{"bond": "C-H", "radicals_formed": "C#CC(O)(C[C]1CO1)OC + hydrogen atom ([H])", "bond_dissociation_enthalpy_ev": 4.446}
{"bond": "C-H", "radicals_formed": "C#CC(O)(CC1[CH]O1)OC + hydrogen atom ([H])", "bond_dissociation_enthalpy_ev": 4.529}
{"bond": "C-H", "radicals_formed": "C#CC(O)(CC1CO1)O[CH2] + hydrogen atom ([H])", "bond_dissociation_enthalpy_ev": 4.255}

**C#CC(O)(CSC)OC**

{"bond": "C-C", "radicals_formed": "[C]#C + CO[C](O)CSC", "bond_dissociation_enthalpy_ev": 5.124}
{"bond": "C-O", "radicals_formed": "C#C[C](CSC)OC + hydroxyl radical ([OH])", "bond_dissociation_enthalpy_ev": 3.770}
{"bond": "C-C", "radicals_formed": "C#C[C](O)OC + [CH2]SC", "bond_dissociation_enthalpy_ev": 3.186}
{"bond": "C-S", "radicals_formed": "C#CC([CH2])(O)OC + C[S]", "bond_dissociation_enthalpy_ev": 3.349}
{"bond": "C-S", "radicals_formed": "C#CC(O)(C[S])OC + methyl radical ([CH3])", "bond_dissociation_enthalpy_ev": 3.224}
{"bond": "C-O", "radicals_formed": "C#C[C](O)CSC + methoxy radical (C[O])", "bond_dissociation_enthalpy_ev": 3.342}
{"bond": "C-O", "radicals_formed": "C#CC([O])(O)CSC + methyl radical ([CH3])", "bond_dissociation_enthalpy_ev": 3.783}
{"bond": "C-H", "radicals_formed": "[C]#CC(O)(CSC)OC + hydrogen atom ([H])", "bond_dissociation_enthalpy_ev": 5.784}
{"bond": "O-H", "radicals_formed": "C#CC([O])(CSC)OC + hydrogen atom ([H])", "bond_dissociation_enthalpy_ev": 4.802}
{"bond": "C-H", "radicals_formed": "C#CC(O)([CH]SC)OC + hydrogen atom ([H])", "bond_dissociation_enthalpy_ev": 4.215}
{"bond": "C-H", "radicals_formed": "C#CC(O)(CS[CH2])OC + hydrogen atom ([H])", "bond_dissociation_enthalpy_ev": 4.132}
{"bond": "C-H", "radicals_formed": "C#CC(O)(CSC)O[CH2] + hydrogen atom ([H])", "bond_dissociation_enthalpy_ev": 4.254}

**C#CC(O)(C[N+](=O)[O-])OC**

{"bond": "C-C", "radicals_formed": "[C]#C + CO[C](O)C[N+](=O)[O-]", "bond_dissociation_enthalpy_ev": 5.074}
{"bond": "C-O", "radicals_formed": "C#C[C](C[N+](=O)[O-])OC + hydroxyl radical ([OH])", "bond_dissociation_enthalpy_ev": 3.718}
{"bond": "C-C", "radicals_formed": "C#C[C](O)OC + [CH2][N+](=O)[O-]", "bond_dissociation_enthalpy_ev": 3.413}
{"bond": "C-O", "radicals_formed": "C#C[C](O)C[N+](=O)[O-] + methoxy radical (C[O])", "bond_dissociation_enthalpy_ev": 3.349}
{"bond": "C-O", "radicals_formed": "C#CC([O])(O)C[N+](=O)[O-] + methyl radical ([CH3])", "bond_dissociation_enthalpy_ev": 3.950}
{"bond": "C-H", "radicals_formed": "[C]#CC(O)(C[N+](=O)[O-])OC + hydrogen atom ([H])", "bond_dissociation_enthalpy_ev": 5.802}
{"bond": "O-H", "radicals_formed": "C#CC([O])(C[N+](=O)[O-])OC + hydrogen atom ([H])", "bond_dissociation_enthalpy_ev": 4.895}
{"bond": "C-H", "radicals_formed": "C#CC(O)([CH][N+](=O)[O-])OC + hydrogen atom ([H])", "bond_dissociation_enthalpy_ev": 4.424}
{"bond": "C-H", "radicals_formed": "C#CC(O)(C[N+](=O)[O-])O[CH2] + hydrogen atom ([H])", "bond_dissociation_enthalpy_ev": 4.294}
{"bond": "C-N", "radicals_formed": "C#CC([CH2])(O)OC + O=[N+][O-]", "bond_dissociation_enthalpy_ev": 2.717}

**C#CCC(O)(CN)OC**

{"bond": "C-C", "radicals_formed": "[C]#C + [CH2]C(O)(CN)OC", "bond_dissociation_enthalpy_ev": 5.354}
{"bond": "C-C", "radicals_formed": "C#C[CH2] + CO[C](O)CN", "bond_dissociation_enthalpy_ev": 3.245}
{"bond": "C-O", "radicals_formed": "C#CC[C](CN)OC + hydroxyl radical ([OH])", "bond_dissociation_enthalpy_ev": 4.431}
{"bond": "C-C", "radicals_formed": "C#CC[C](O)OC + [CH2]N", "bond_dissociation_enthalpy_ev": 3.614}
{"bond": "C-N", "radicals_formed": "C#CCC([CH2])(O)OC + amino radical ([NH2])", "bond_dissociation_enthalpy_ev": 3.804}
{"bond": "C-O", "radicals_formed": "C#CC[C](O)CN + methoxy radical (C[O])", "bond_dissociation_enthalpy_ev": 3.796}
{"bond": "C-O", "radicals_formed": "C#CCC([O])(O)CN + methyl radical ([CH3])", "bond_dissociation_enthalpy_ev": 3.598}
{"bond": "C-H", "radicals_formed": "[C]#CCC(O)(CN)OC + hydrogen atom ([H])", "bond_dissociation_enthalpy_ev": 5.674}
{"bond": "C-H", "radicals_formed": "C#C[CH]C(O)(CN)OC + hydrogen atom ([H])", "bond_dissociation_enthalpy_ev": 3.839}
{"bond": "O-H", "radicals_formed": "C#CCC([O])(CN)OC + hydrogen atom ([H])", "bond_dissociation_enthalpy_ev": 4.607}
{"bond": "C-H", "radicals_formed": "C#CCC(O)([CH]N)OC + hydrogen atom ([H])", "bond_dissociation_enthalpy_ev": 4.102}
{"bond": "N-H", "radicals_formed": "C#CCC(O)(C[NH])OC + hydrogen atom ([H])", "bond_dissociation_enthalpy_ev": 4.358}
{"bond": "C-H", "radicals_formed": "C#CCC(O)(CN)O[CH2] + hydrogen atom ([H])", "bond_dissociation_enthalpy_ev": 4.169}

**C#CCC(O)(Cc1ccc(N)cc1)OC**

{"bond": "C-C", "radicals_formed": "[C]#C + [CH2]C(O)(Cc1ccc(N)cc1)OC", "bond_dissociation_enthalpy_ev": 5.479}
{"bond": "C-C", "radicals_formed": "C#C[CH2] + CO[C](O)Cc1ccc(N)cc1", "bond_dissociation_enthalpy_ev": 3.413}
{"bond": "C-O", "radicals_formed": "C#CC[C](Cc1ccc(N)cc1)OC + hydroxyl radical ([OH])", "bond_dissociation_enthalpy_ev": 4.397}
{"bond": "C-C", "radicals_formed": "C#CC[C](O)OC + [CH2]c1ccc(N)cc1", "bond_dissociation_enthalpy_ev": 3.382}
{"bond": "C-C", "radicals_formed": "C#CCC([CH2])(O)OC + Nc1cc[c]cc1", "bond_dissociation_enthalpy_ev": 4.596}
{"bond": "C-N", "radicals_formed": "C#CCC(O)(Cc1cc[c]cc1)OC + amino radical ([NH2])", "bond_dissociation_enthalpy_ev": 4.517}
{"bond": "C-O", "radicals_formed": "C#CC[C](O)Cc1ccc(N)cc1 + methoxy radical (C[O])", "bond_dissociation_enthalpy_ev": 3.911}
{"bond": "C-O", "radicals_formed": "C#CCC([O])(O)Cc1ccc(N)cc1 + methyl radical ([CH3])", "bond_dissociation_enthalpy_ev": 3.660}
{"bond": "C-H", "radicals_formed": "[C]#CCC(O)(Cc1ccc(N)cc1)OC + hydrogen atom ([H])", "bond_dissociation_enthalpy_ev": 5.784}
{"bond": "C-H", "radicals_formed": "C#C[CH]C(O)(Cc1ccc(N)cc1)OC + hydrogen atom ([H])", "bond_dissociation_enthalpy_ev": 3.915}
{"bond": "O-H", "radicals_formed": "C#CCC([O])(Cc1ccc(N)cc1)OC + hydrogen atom ([H])", "bond_dissociation_enthalpy_ev": 4.634}
{"bond": "C-H", "radicals_formed": "C#CCC(O)([CH]c1ccc(N)cc1)OC + hydrogen atom ([H])", "bond_dissociation_enthalpy_ev": 3.849}
{"bond": "C-H", "radicals_formed": "C#CCC(O)(Cc1[c]cc(N)cc1)OC + hydrogen atom ([H])", "bond_dissociation_enthalpy_ev": 4.870}
{"bond": "C-H", "radicals_formed": "C#CCC(O)(Cc1c[c]c(N)cc1)OC + hydrogen atom ([H])", "bond_dissociation_enthalpy_ev": 4.907}
{"bond": "N-H", "radicals_formed": "C#CCC(O)(Cc1ccc([NH])cc1)OC + hydrogen atom ([H])", "bond_dissociation_enthalpy_ev": 3.925}
{"bond": "C-H", "radicals_formed": "C#CCC(O)(Cc1ccc(N)cc1)O[CH2] + hydrogen atom ([H])", "bond_dissociation_enthalpy_ev": 4.190}